Geometry, computed (gas phase, Å, at the energy minimum)

**C#CC[C@@H](Br)c1ccc(Cl)cc1, C10H8BrCl**

Rotational constants (GHz): 0.912, 0.313, 0.256

20
C#CC[C@@H](Br)c1ccc(Cl)cc1 C10H8BrCl
H 2.4920 -0.1632 0.7956
C 1.8353 1.7740 0.3141
C -1.4322 -1.2920 1.3496
H -1.5558 -1.7959 2.2965
C -0.1740 -1.1144 0.7947
Br 2.1280 -1.9316 -1.5959
C 1.4002 2.8552 0.6195
H 1.2404 0.3443 -1.9417
C -2.5471 -0.8137 0.6702
H 3.2868 0.5560 -0.5926
H 1.0233 3.8074 0.8992
C -1.1507 0.0035 -1.0919
C 2.3279 0.4571 -0.0856
C 1.3337 -0.2273 -1.0229
Cl -4.1190 -1.0320 1.3590
H 0.6912 -1.5020 1.3157
C -2.4195 -0.1682 -0.5498
H -1.0433 0.5102 -2.0418
H -3.2973 0.1944 -1.0635
C -0.0198 -0.4617 -0.4285

**C#CC[C@@H](S)Br, C4H5BrS**

Rotational constants (GHz): 2.140, 1.413, 1.018

11
C#CC[C@@H](S)Br C4H5BrS
H -2.6269 -0.4652 -1.9425
C 1.1751 -0.0532 0.5074
C -1.8984 -0.0966 -1.2636
C -1.0722 0.3389 -0.5027
H 1.8694 0.3552 1.2355
H 0.2423 1.8399 0.1334
Br 2.1489 0.0377 -1.1930
H -0.4941 0.8922 1.4296
C -0.0643 0.8361 0.4279
H -0.1228 -1.9549 0.1335
S 0.8430 -1.7302 1.0346

**C#CCC[C@@H](Br)c1cccs1, C9H9BrS**

Rotational constants (GHz): 0.679, 0.631, 0.397

20
C#CCC[C@@H](Br)c1cccs1 C9H9BrS
H -0.4859 1.6593 -2.2206
C -0.1053 -2.2646 1.8765
C -0.6502 -1.0293 1.4315
H 0.5048 3.9414 1.5460
C 0.2977 -3.0542 0.8389
C -0.0578 0.8173 -1.6787
C -1.0977 0.2725 -0.7122
H 1.6663 0.4037 -0.4422
C 0.7050 3.1746 0.8396
H -1.0227 -0.2545 2.0848
H -0.0180 -2.5517 2.9126
H -1.4138 1.0487 -0.0198
H 1.9374 1.6221 -1.6764
H 0.1982 0.0477 -2.4082
H 0.7368 -4.0363 0.8814
C 0.9540 2.3111 0.0359
S 0.0169 -2.3088 -0.6773
C 1.2141 1.2593 -0.9461
C -0.6513 -0.9071 0.0689
Br -2.7283 -0.1514 -1.7347

**C#CCC[C@@H](Cl)Br, C5H6BrCl**

Rotational constants (GHz): 2.178, 0.768, 0.655

13
C#CCC[C@@H](Cl)Br C5H6BrCl
Cl 0.4703 2.0663 -1.4503
C -1.0405 -1.2221 -0.2597
C -0.9638 -2.2619 -0.8641
H 0.2457 1.4916 1.3695
C 0.3190 0.5611 0.8080
C 1.1623 0.7964 -0.4250
H 1.2525 -0.0919 -1.0394
H 0.8391 -0.1695 1.4275
H -1.6395 -0.0900 1.3957
H -1.6166 0.7857 -0.1249
C -1.0820 0.0445 0.4690
H -0.9176 -3.1798 -1.3954
Br 2.9712 1.2697 0.0890